Distorted molecules: calculated positions (Å) and forces (kJ/mol/Å, ±0.9); atoms in the order of the SMILES, hydrogens last

FC(F)/C(=C/C1CC1)C1CC1

Energy above the relaxed shape: 197.1 kJ/mol

atom x y z Fx Fy Fz
F1 1.831 -2.818 0.454 12.3 -175.5 -113.6
C2 2.007 -1.503 0.382 -346.7 159.7 707.6
F3 2.931 -1.151 -0.391 319.2 41.0 -269.1
C4 0.674 -0.808 0.068 217.7 155.8 337.6
C5 0.205 0.101 0.973 -82.3 -111.8 -25.9
C6 -1.157 0.769 0.890 363.7 96.7 62.0
C7 -1.097 2.281 1.408 -65.8 119.7 -287.0
C8 -1.773 1.286 2.115 -237.3 -365.3 457.9
C9 0.135 -1.103 -1.178 -265.6 -197.7 -268.3
C10 0.823 -0.839 -2.494 208.1 -63.1 -87.3
C11 -0.325 -0.059 -2.134 -496.4 -170.0 -176.4
H12 2.287 -1.281 1.579 -31.9 11.9 -288.7
H13 0.789 0.217 1.904 -45.0 12.9 -47.6
H14 -1.697 0.571 0.017 -86.1 -9.8 -81.1
H15 -0.190 2.679 1.749 109.7 16.6 36.7
H16 -1.681 2.979 0.807 16.0 -14.7 18.5
H17 -2.889 1.151 2.189 118.9 72.1 -24.7
H18 -1.322 0.898 3.117 -64.1 74.0 -180.9
H19 -0.502 -2.023 -1.196 60.6 72.2 -4.6
H20 0.709 -1.606 -3.303 47.6 90.7 92.4
H21 1.775 -0.271 -2.379 -66.4 -88.4 -52.3
H22 -1.378 -0.230 -2.680 241.5 0.7 109.0
H23 -0.304 0.924 -1.897 72.3 272.0 85.6

CO/C(CSC)=N/CCl

Energy above the relaxed shape: 568.3 kJ/mol

atom x y z Fx Fy Fz
C1 0.805 -1.092 -1.860 855.4 -690.4 -917.7
O2 0.544 -1.455 -0.743 -259.2 260.5 1379.1
C3 0.669 -0.189 0.152 169.9 318.8 -640.7
C4 0.097 -0.246 1.427 -146.3 -132.9 214.7
S5 -1.604 0.391 1.592 91.8 114.4 123.2
C6 -2.360 -0.673 0.530 -584.9 -85.2 -260.3
N7 1.128 0.952 -0.529 -268.7 -388.9 297.3
C8 0.915 2.210 0.270 761.9 -423.8 -261.9
Cl9 2.501 2.089 1.437 -129.1 66.0 -43.6
H10 1.921 -0.772 -2.077 -91.1 -101.5 74.4
H11 0.679 -2.180 -2.380 52.3 233.0 -27.1
H12 0.491 -0.443 -2.455 -481.4 587.3 -373.8
H13 0.010 -1.306 1.648 16.0 -10.6 61.8
H14 0.598 0.304 2.202 72.6 -2.7 13.4
H15 -2.311 -0.409 -0.555 42.0 -25.6 80.0
H16 -2.272 -1.740 0.651 75.2 -31.0 27.9
H17 -3.636 -0.602 0.684 332.8 20.6 -10.2
H18 1.259 2.893 -0.423 -38.3 222.3 -58.6
H19 0.149 2.144 0.847 -470.9 69.5 322.0

N#CC/C=C\[C@H]1C[C@H]1c1cccs1

Energy above the relaxed shape: 39.5 kJ/mol

atom x y z Fx Fy Fz
N1 -2.616 1.387 1.284 20.8 127.0 51.0
C2 -2.726 0.301 0.940 -33.0 -168.8 -94.5
C3 -2.883 -1.080 0.419 205.8 -15.1 156.7
C4 -1.796 -1.458 -0.582 80.4 43.8 139.9
C5 -0.480 -1.477 -0.271 -62.9 20.3 -79.7
C6 0.109 -1.138 1.038 -159.0 -73.7 -64.3
C7 1.537 -1.380 1.275 246.1 -211.3 -32.7
C8 1.054 -0.003 1.129 53.8 175.1 101.6
C9 1.371 0.862 -0.015 60.6 -75.8 -29.1
C10 0.630 1.857 -0.533 -41.9 84.5 -90.5
C11 1.184 2.461 -1.715 -65.5 -4.6 121.1
C12 2.360 1.898 -2.003 243.5 8.2 -245.3
S13 2.801 0.634 -0.962 2.8 -21.7 36.2
H14 -3.826 -1.191 -0.004 -158.8 -7.6 -63.4
H15 -2.829 -1.748 1.315 -13.1 38.7 -66.2
H16 -2.128 -1.655 -1.567 -11.7 -19.7 -76.1
H17 0.217 -1.649 -1.096 -13.8 -9.0 28.8
H18 -0.551 -1.250 1.875 -18.0 -2.1 28.9
H19 1.870 -1.788 2.251 -33.5 60.1 -69.3
H20 2.146 -1.833 0.423 -98.6 71.7 107.9
H21 0.994 0.568 2.058 -10.5 -22.4 -18.2
H22 -0.313 2.149 -0.146 -64.1 13.5 43.3
H23 0.760 3.288 -2.244 -20.2 17.2 -16.4
H24 3.060 2.137 -2.868 -109.2 -28.2 130.6

O=C(O)/C=C/C=C/C=C/c1cccs1

Energy above the relaxed shape: 43.2 kJ/mol

atom x y z Fx Fy Fz
O1 3.854 4.352 -0.121 -38.9 28.7 90.7
C2 3.169 4.389 0.894 52.6 -104.1 -201.8
O3 3.306 5.306 1.830 133.4 171.2 25.3
C4 2.114 3.409 1.185 26.5 154.1 160.9
C5 1.860 2.412 0.376 -134.0 -209.0 -178.6
C6 0.786 1.429 0.593 41.1 24.5 31.6
C7 0.491 0.389 -0.237 163.4 186.0 -16.8
C8 -0.519 -0.556 -0.015 -74.5 -74.5 69.7
C9 -0.756 -1.585 -0.842 73.4 -62.5 -210.8
C10 -1.759 -2.614 -0.707 -1.1 78.1 72.3
C11 -2.090 -3.613 -1.559 212.6 -56.5 -289.1
C12 -3.113 -4.459 -1.122 -7.6 -74.5 -83.3
C13 -3.581 -4.054 0.076 -154.3 -83.2 97.0
S14 -2.787 -2.688 0.660 -5.4 46.9 71.5
H15 4.055 5.907 1.527 -126.1 -102.4 47.1
H16 1.570 3.572 2.109 -1.9 -17.6 -5.5
H17 2.375 2.334 -0.580 23.6 6.7 26.0
H18 0.246 1.563 1.523 -19.2 -13.2 -0.4
H19 1.122 0.346 -1.131 -37.1 -32.7 8.9
H20 -1.088 -0.478 0.916 5.6 6.5 -23.7
H21 -0.145 -1.684 -1.806 -77.8 25.7 141.1
H22 -1.482 -3.766 -2.528 -117.0 22.2 157.9
H23 -3.453 -5.333 -1.684 1.7 40.6 32.8
H24 -4.409 -4.519 0.633 60.8 38.8 -22.8